# Conformers of CCO[C@@H]1C[C@@H](Cl)[C@@]2(OC(=O)C3CCCCC3)OCCC[C@@H]12, computed (gas phase, atoms numbered as in the SMILES, hydrogens last, from a machine-learned potential, ±0.1 kcal/mol)

conformer: shape | energy above the lowest (kcal/mol)
1: C1-C2-O3-C4 177°; C2-O3-C4-C5 -78°; C6-C8-O9-C10 87°; C8-O9-C10-O11 20°; O9-C10-C12-C13 -160°; C6 on C8 equatorial; O9 on C8 axial; C4 on C22 axial; C10 on C12 equatorial | 0.00
2: C1-C2-O3-C4 -178°; C2-O3-C4-C5 -77°; C6-C8-O9-C10 -55°; C8-O9-C10-O11 -5°; O9-C10-C12-C13 -71° | 1.40
3: C1-C2-O3-C4 173°; C2-O3-C4-C5 -177°; C6-C8-O9-C10 -54°; C8-O9-C10-O11 -6°; O9-C10-C12-C13 158° | 1.72
4: C1-C2-O3-C4 83°; C2-O3-C4-C5 -169°; C6-C8-O9-C10 57°; C8-O9-C10-O11 2°; O9-C10-C12-C13 -159° | 2.68
5: C1-C2-O3-C4 -82°; C2-O3-C4-C5 -80°; C6-C8-O9-C10 -55°; C8-O9-C10-O11 -5°; O9-C10-C12-C13 -70° | 2.91